Proton affinities, calculated (gas phase, 298.15 K, ±0.6 kcal/mol)

C#Cc1ccncc1C(C)=O

| ion formed | atom | proton affinity (kcal/mol) |
| --- | --- | --- |
| C#Cc1cc[nH+]cc1C(C)=O | N | 220.8 |
| C#Cc1ccncc1C(C)=[OH+] | O | 206.5 |

CC(=O)OCNC(=O)c1cccc(N(C)C)c1

| ion formed | atom | proton affinity (kcal/mol) |
| --- | --- | --- |
| CC(=O)OCNC(=[OH+])c1cccc(N(C)C)c1 | O | 225.5 |
| CC(=O)OCNC(=O)c1cccc([NH+](C)C)c1 | N | 224.2 |

C=CC(N)C(=O)NCCC

| ion formed | atom | proton affinity (kcal/mol) |
| --- | --- | --- |
| C=CC([NH3+])C(=O)NCCC | N | 225.1 |
| C=CC(N)C(=[OH+])NCCC | O | 224.5 |

CC(=O)OC1CCCCC1C(C)(C)C

| ion formed | atom | proton affinity (kcal/mol) |
| --- | --- | --- |
| CC(=[OH+])OC1CCCCC1C(C)(C)C | O | 204.3 |
| CC(=O)[OH+]C1CCCCC1C(C)(C)C | O | 189.3 |